# Computed conformers (isolated molecules, atoms numbered as in the SMILES, hydrogens last, ±0.1 kcal/mol)

## CC(C)N1CC[C@H](C(=O)c2ncncc2S(N)(=O)=O)C[C@H]1F

conformer	shape	energy above the lowest (kcal/mol)
1	C1-C2-N4-C5 -52°; C6-C7-C8-O9 -119°; C7-C8-C10-N11 47°; C14-C15-S16-N17 107°; C15-S16-N17-H37 -145°; C2 on N4 equatorial; C8 on C7 equatorial; F22 on C21 axial; hydrogen bond N17-H···O9 2.15 Å	0.00
2	C1-C2-N4-C5 -49°; C6-C7-C8-O9 -6°; C7-C8-C10-N11 -48°; C14-C15-S16-N17 -107°; C15-S16-N17-H37 -83°; C2 on N4 equatorial; C8 on C7 equatorial; F22 on C21 axial; hydrogen bond N17-H···O9 2.16 Å	0.10
3	C1-C2-N4-C5 168°; C6-C7-C8-O9 -7°; C7-C8-C10-N11 -49°; C14-C15-S16-N17 -107°; C15-S16-N17-H37 146°; C2 on N4 equatorial; C8 on C7 equatorial; F22 on C21 axial; hydrogen bond N17-H···O9 2.16 Å	0.43
4	C1-C2-N4-C5 -163°; C6-C7-C8-O9 -117°; C7-C8-C10-N11 47°; C14-C15-S16-N17 107°; C15-S16-N17-H37 -146°; C2 on N4 equatorial; C8 on C7 equatorial; F22 on C21 axial; hydrogen bond N17-H···O9 2.15 Å	0.74
5	C1-C2-N4-C5 -64°; C6-C7-C8-O9 142°; C7-C8-C10-N11 -58°; C14-C15-S16-N17 -105°; C15-S16-N17-H37 147°; C2 on N4 equatorial; C8 on C7 equatorial; F22 on C21 axial; hydrogen bond N17-H···O9 2.19 Å	2.40

## CC(=O)N[C@H](N[N+](=O)[O-])C(=O)O

conformer	shape	energy above the lowest (kcal/mol)
1	C1-C2-N4-C5 -177°; C2-N4-C5-N6 -66°; N4-C5-N6-N7 -60°; C5-N6-N7-O8 153°; N4-C5-C10-O11 -11°	0.00
2	C1-C2-N4-C5 -177°; C2-N4-C5-N6 -66°; N4-C5-N6-N7 -60°; C5-N6-N7-O8 -29°; N4-C5-C10-O11 -11°	0.14
3	C1-C2-N4-C5 168°; C2-N4-C5-N6 -162°; N4-C5-N6-N7 96°; C5-N6-N7-O8 -26°; N4-C5-C10-O11 124°; hydrogen bond O12-H···O3 1.68 Å	0.28
4	C1-C2-N4-C5 -175°; C2-N4-C5-N6 -66°; N4-C5-N6-N7 -54°; C5-N6-N7-O8 -34°; N4-C5-C10-O11 -18°	1.86
5	C1-C2-N4-C5 -172°; C2-N4-C5-N6 -74°; N4-C5-N6-N7 146°; C5-N6-N7-O8 33°; N4-C5-C10-O11 -2°; hydrogen bond O12-H···O8 1.79 Å	2.66

## C[S@](=O)/C=C/C=N/CN

conformer	shape	energy above the lowest (kcal/mol)
1	C1-S2-C4-C5 118°; C4-C5-C6-N7 178°; C6-N7-C8-N9 -125°; N7-C8-N9-H18 -57°	0.00
2	C1-S2-C4-C5 120°; C4-C5-C6-N7 3°; C6-N7-C8-N9 -124°; N7-C8-N9-H18 -57°	1.16
3	C1-S2-C4-C5 -117°; C4-C5-C6-N7 -178°; C6-N7-C8-N9 124°; N7-C8-N9-H18 56°	1.36
4	C1-S2-C4-C5 118°; C4-C5-C6-N7 178°; C6-N7-C8-N9 121°; N7-C8-N9-H18 55°	2.42